## Interaction energies, calculated (isolated molecules, molecules kept rigid in the shapes that they have in contact, zero with the same shapes far apart, from a machine-learned potential, ±0.1 kcal/mol)

### ammonia, N and furan, c1ccoc1, N···C

| distance (Å) | energy (kcal/mol) |
| --- | --- |
| 2.91 | -0.9 |
| 3.11 | -2.7 |
| 3.31 | -3.1 |
| 3.51 | -2.9 |
| 3.71 | -2.5 |
| 4.01 | -1.8 |
| 4.31 | -1.3 |
| 4.81 | -0.8 |
| 5.31 | -0.5 |
| 6.31 | -0.2 |
| 7.31 | -0.1 |
| 9.31 | 0.0 |

### C#CO and chloromethane, CCl, H···Cl

| distance (Å) | energy (kcal/mol) |
| --- | --- |
| 1.86 | -1.8 |
| 2.06 | -5.2 |
| 2.26 | -6.0 |
| 2.46 | -5.6 |
| 2.66 | -4.8 |
| 2.96 | -3.6 |
| 3.26 | -2.6 |
| 3.76 | -1.5 |
| 4.26 | -0.9 |
| 5.26 | -0.4 |
| 6.26 | -0.2 |
| 8.26 | -0.1 |

### N#C[C@@H](F)Cl and dimethyl ether, COC, H···O

| distance (Å) | energy (kcal/mol) |
| --- | --- |
| 1.64 | -2.1 |
| 1.84 | -4.9 |
| 2.04 | -5.5 |
| 2.24 | -5.2 |
| 2.44 | -4.5 |
| 2.74 | -3.5 |
| 3.04 | -2.7 |
| 3.54 | -1.7 |
| 4.04 | -1.2 |
| 5.04 | -0.6 |
| 6.04 | -0.3 |
| 8.04 | -0.1 |

### C[S@@](=O)CCBr and hydrogen bromide, Br, O···Br

| distance (Å) | energy (kcal/mol) |
| --- | --- |
| 2.80 | -3.5 |
| 3.00 | -7.3 |
| 3.20 | -8.2 |
| 3.40 | -7.7 |
| 3.60 | -6.7 |
| 3.90 | -5.1 |
| 4.20 | -3.7 |
| 4.70 | -2.1 |
| 5.20 | -1.2 |
| 6.20 | -0.5 |
| 7.20 | -0.3 |
| 9.20 | -0.1 |